Bond dissociation enthalpies, computed (gas phase, 298.15 K, ±2 kJ/mol):

**O=C(COS(=O)(=O)O)OC[N+](=O)[O-]**

bond	radicals formed	bond dissociation enthalpy (kJ/mol)
O-H	[O]S(=O)(=O)OCC(=O)OC[N+](=O)[O-] + [H]	478.1
C-O	O=[C]COS(=O)(=O)O + [O]C[N+](=O)[O-]	419.3
C-H	O=C(COS(=O)(=O)O)O[CH][N+](=O)[O-] + [H]	408.4
C-C	O=[C]OC[N+](=O)[O-] + [CH2]OS(=O)(=O)O	407.1
O-S	O=C(CO[S](=O)=O)OC[N+](=O)[O-] + [OH]	400.8
C-H	O=C([CH]OS(=O)(=O)O)OC[N+](=O)[O-] + [H]	391.6
C-O	[O]C(=O)COS(=O)(=O)O + [CH2][N+](=O)[O-]	383.3
O-S	[O]CC(=O)OC[N+](=O)[O-] + O=[S](=O)O	366.3
C-O	[CH2]C(=O)OC[N+](=O)[O-] + [O]S(=O)(=O)O	354.0
C-N	[CH2]OC(=O)COS(=O)(=O)O + O=[N+][O-]	240.2

**O=C(COS(=O)(=O)O)OCc1ccccc1**

bond	radicals formed	bond dissociation enthalpy (kJ/mol)
O-H	[O]S(=O)(=O)OCC(=O)OCc1ccccc1 + [H]	482.2
C-H	O=C(COS(=O)(=O)O)OCc1cc[c]cc1 + [H]	473.1
C-H	O=C(COS(=O)(=O)O)OCc1c[c]ccc1 + [H]	473.1
C-H	O=C(COS(=O)(=O)O)OCc1[c]cccc1 + [H]	473.0
C-O	O=[C]COS(=O)(=O)O + [O]Cc1ccccc1	436.7
C-C	[CH2]OC(=O)COS(=O)(=O)O + [c]1ccccc1	433.5
O-S	O=C(CO[S](=O)=O)OCc1ccccc1 + [OH]	404.5
C-C	O=[C]OCc1ccccc1 + [CH2]OS(=O)(=O)O	403.9
C-H	O=C([CH]OS(=O)(=O)O)OCc1ccccc1 + [H]	393.4
O-S	[O]CC(=O)OCc1ccccc1 + O=[S](=O)O	375.7
C-H	O=C(COS(=O)(=O)O)O[CH]c1ccccc1 + [H]	368.4
C-O	[CH2]C(=O)OCc1ccccc1 + [O]S(=O)(=O)O	367.8
C-O	[O]C(=O)COS(=O)(=O)O + [CH2]c1ccccc1	350.7

**O=C(CP(=O)(O)O)OCS**

bond	radicals formed	bond dissociation enthalpy (kJ/mol)
O-P	O=C(C[P](=O)O)OCS + [OH]	514.1
O-H	[O]P(=O)(O)CC(=O)OCS + [H]	484.8
C-O	O=[C]CP(=O)(O)O + [O]CS	424.8
C-H	O=C([CH]P(=O)(O)O)OCS + [H]	408.5
C-H	O=C(CP(=O)(O)O)O[CH]S + [H]	406.6
C-C	O=[C]OCS + [CH2]P(=O)(O)O	396.9
C-P	[CH2]C(=O)OCS + O=[P](O)O	370.8
S-H	O=C(CP(=O)(O)O)OC[S] + [H]	367.5
C-O	[O]C(=O)CP(=O)(O)O + [CH2]S	360.7
C-S	[CH2]OC(=O)CP(=O)(O)O + [SH]	312.6